# Geometry, calculated (gas phase, Å, at the energy minimum)

37
C14H18N2O2S
C -2.070 -0.739 -0.876
C -2.016 -1.624 -3.238
H -1.228 -2.367 -3.379
C 0.014 0.432 -0.233
N -0.470 0.080 -2.539
C -2.509 -1.674 -1.815
H -1.621 1.318 -1.233
C 4.059 1.249 2.262
H 3.251 -0.698 2.669
H 4.533 0.929 1.330
C 2.893 0.323 2.563
H -2.832 -1.874 -3.917
N 0.190 1.495 0.442
H 0.876 1.853 2.350
S 2.384 2.856 0.783
O 4.937 1.100 3.367
C 1.272 1.538 1.378
C 3.587 2.687 2.123
C -3.429 -2.648 -1.421
H 2.432 0.633 3.508
H 4.417 3.349 1.875
H -0.959 -0.260 -4.529
C -2.565 -0.787 0.430
H -3.849 -1.785 1.824
C -1.089 0.357 -1.248
H 0.640 -0.453 -0.129
C -1.455 -0.253 -3.560
H -3.773 -3.369 -2.152
H -2.231 -0.049 1.148
C -3.477 -1.760 0.810
H 3.153 3.020 3.067
H 0.069 0.889 -2.819
C -3.910 -2.699 -0.121
H 5.737 1.600 3.193
H -4.623 -3.460 0.163
H -2.273 0.480 -3.603
O 1.935 0.312 1.521
SMILES: O[C@H]1CO[C@H](/N=C/[C@H]2NCCc3ccccc32)SC1